**Geometry and vibrations (computed, gas phase, Å, at the energy minimum)**

C=C/C=C(\B(O)O)C(=O)[C@@H]1CO1, C7H9BO4

Frequencies (harmonic, cm-1): 26, 51, 79, 117, 141, 175, 194, 228, 290, 299, 346, 360, 388, 440, 514, 572, 635, 663, 712, 723, 776, 823, 841, 885, 940, 954, 975, 982, 1041, 1042, 1047, 1104, 1130, 1156, 1176, 1198, 1265, 1280, 1322, 1336, 1409, 1442, 1456, 1470, 1528, 1611, 1669, 1695, 3130, 3135, 3143, 3147, 3225, 3234, 3248, 3644, 3846
Zero-point energy: 4.355 eV
Entropy at 298.15 K (vibrations below 60 cm^-1 counted as 60): 456.1 J/(mol K)
Rotational constants (GHz): 1.109, 0.731, 0.451

21
C7H9BO4
C -2.0648 2.7159 0.3320
C -1.4358 1.8602 -0.4869
C -0.5633 0.8361 0.0497
C 0.1064 -0.1204 -0.6447
B 0.0542 -0.3328 -2.2103
O 0.5642 -1.4448 -2.7868
O -0.5042 0.6239 -3.0090
C 0.8888 -1.0894 0.1535
O 1.2998 -2.1441 -0.3140
C 1.1945 -0.7689 1.5989
C 1.4430 -1.8578 2.5325
O 0.1774 -1.1798 2.5210
H -1.9375 2.6572 1.4053
H -2.7183 3.4853 -0.0510
H -1.5644 1.9174 -1.5566
H -0.4855 0.8449 1.1336
H 0.9262 -2.0302 -2.1030
H -0.4596 0.3543 -3.9296
H 1.6127 0.2113 1.7979
H 1.4201 -2.8708 2.1575
H 2.0461 -1.6675 3.4096

C1CC[C@@]23CCC[C@@H]2NCOCC[C@H]3C1, C13H23NO

Frequencies (harmonic, cm-1): 77, 111, 134, 156, 170, 193, 261, 267, 292, 303, 342, 347, 378, 395, 426, 477, 488, 492, 535, 568, 619, 663, 721, 755, 795, 809, 820, 851, 869, 872, 894, 912, 920, 951, 962, 988, 996, 1023, 1038, 1045, 1054, 1070, 1083, 1094, 1110, 1120, 1140, 1174, 1175, 1194, 1204, 1216, 1231, 1253, 1255, 1268, 1277, 1281, 1294, 1306, 1324, 1327, 1338, 1344, 1348, 1365, 1368, 1384, 1387, 1390, 1399, 1408, 1419, 1426, 1484, 1487, 1490, 1492, 1497, 1502, 1503, 1509, 1511, 1522, 1528, 2994, 3012, 3020, 3021, 3024, 3025, 3029, 3041, 3049, 3051, 3057, 3061, 3069, 3071, 3074, 3075, 3079, 3093, 3094, 3099, 3105, 3123, 3566
Zero-point energy: 9.565 eV
Entropy at 298.15 K (vibrations below 60 cm^-1 counted as 60): 461.7 J/(mol K)
Rotational constants (GHz): 0.785, 0.644, 0.415

38
C13H23NO
C 0.8004 -2.8186 0.1106
C -0.2257 -2.5798 -0.9894
C -1.0234 -1.3063 -0.7232
C -0.1378 -0.0611 -0.5397
C 0.5043 0.3491 -1.8742
C -0.6320 0.9817 -2.6918
C -1.6644 1.4676 -1.6495
C -1.0638 1.1592 -0.2633
N -0.4376 2.3618 0.2662
C -0.2289 2.5581 1.6651
O 0.9635 2.0177 2.2274
C 0.8378 0.7568 2.8573
C 0.2760 -0.3401 1.9613
C 0.9060 -0.3203 0.5569
C 1.7010 -1.5999 0.2756
H 1.4001 -3.7026 -0.1110
H 0.2764 -3.0224 1.0491
H 0.2862 -2.5037 -1.9523
H -0.9067 -3.4290 -1.0661
H -1.7387 -1.1430 -1.5314
H -1.6160 -1.4487 0.1869
H 1.2853 1.0879 -1.6716
H 0.9840 -0.4771 -2.3961
H -1.0781 0.2462 -3.3604
H -0.2693 1.7947 -3.3186
H -2.6118 0.9455 -1.7755
H -1.8698 2.5330 -1.7236
H -1.8530 0.8929 0.4429
H 0.3436 2.6890 -0.2831
H -1.1042 2.1780 2.2002
H -0.1425 3.6286 1.8432
H 1.8512 0.5011 3.1670
H 0.2251 0.8512 3.7613
H -0.8083 -0.2424 1.9042
H 0.4594 -1.2937 2.4622
H 1.6066 0.5170 0.5328
H 2.2900 -1.4679 -0.6363
H 2.4152 -1.7605 1.0871

C1CC[C@@]23CCC[C@H]2NCOCC[C@H]3C1, C13H23NO

Frequencies (harmonic, cm-1): 68, 98, 115, 154, 175, 222, 225, 260, 286, 315, 346, 373, 388, 408, 424, 450, 459, 498, 529, 552, 616, 635, 668, 704, 801, 804, 819, 837, 857, 893, 910, 942, 944, 972, 982, 993, 1017, 1029, 1044, 1048, 1060, 1072, 1082, 1096, 1112, 1131, 1141, 1161, 1174, 1192, 1205, 1225, 1233, 1235, 1259, 1267, 1288, 1303, 1305, 1312, 1318, 1334, 1341, 1350, 1352, 1370, 1373, 1382, 1387, 1396, 1397, 1409, 1412, 1431, 1476, 1487, 1491, 1494, 1499, 1501, 1504, 1507, 1514, 1521, 1527, 2983, 2989, 3005, 3015, 3018, 3025, 3025, 3029, 3030, 3035, 3052, 3061, 3066, 3070, 3074, 3081, 3084, 3091, 3092, 3108, 3110, 3116, 3595
Zero-point energy: 9.562 eV
Entropy at 298.15 K (vibrations below 60 cm^-1 counted as 60): 465.3 J/(mol K)
Rotational constants (GHz): 0.776, 0.616, 0.421

38
C13H23NO
C -0.0799 -1.1159 2.6813
C 1.1804 -1.4461 1.8886
C 0.9926 -1.1738 0.3967
C 0.4875 0.2468 0.1026
C 1.5589 1.2929 0.4660
C 2.6105 1.2336 -0.6518
C 1.8604 0.6768 -1.8706
C 0.3967 0.4894 -1.4309
N -0.2648 -0.4783 -2.2785
C -1.5888 -0.2736 -2.7525
O -2.6634 -0.6259 -1.8984
C -2.8151 0.2011 -0.7611
C -2.0481 -0.2850 0.4729
C -0.8091 0.5212 0.8890
C -0.5495 0.3063 2.3884
H -0.8702 -1.8243 2.4200
H 0.1062 -1.2361 3.7497
H 1.4569 -2.4914 2.0361
H 2.0122 -0.8494 2.2708
H 0.2746 -1.8986 0.0014
H 1.9332 -1.3518 -0.1299
H 1.9957 1.1459 1.4511
H 1.0800 2.2765 0.4747
H 3.0410 2.2154 -0.8412
H 3.4334 0.5774 -0.3699
H 1.9167 1.3215 -2.7459
H 2.2558 -0.2933 -2.1727
H -0.1318 1.4391 -1.5693
H -0.0524 -1.4390 -2.0625
H -1.6819 0.7824 -3.0289
H -1.7481 -0.8908 -3.6342
H -2.5409 1.2344 -1.0094
H -3.8826 0.1906 -0.5442
H -1.8148 -1.3383 0.3151
H -2.7386 -0.2562 1.3202
H -1.0541 1.5808 0.7426
H 0.2052 1.0129 2.7400
H -1.4640 0.5226 2.9447

CNC[Si](C)(C)[C@@H](/C=N/O)OC(=O)c1c(C)nnn1C(F)(F)F, C11H18F3N5O3Si

Frequencies (harmonic, cm-1): 11, 15, 34, 36, 52, 60, 69, 78, 82, 90, 107, 112, 129, 145, 150, 154, 173, 178, 184, 201, 206, 232, 254, 261, 273, 276, 295, 313, 331, 358, 362, 388, 399, 428, 438, 472, 543, 591, 614, 625, 666, 673, 700, 704, 711, 714, 732, 761, 770, 787, 790, 809, 835, 868, 872, 890, 933, 948, 977, 1011, 1020, 1044, 1074, 1086, 1117, 1126, 1140, 1170, 1173, 1177, 1223, 1261, 1262, 1270, 1280, 1290, 1294, 1295, 1300, 1328, 1360, 1382, 1426, 1439, 1455, 1458, 1461, 1467, 1470, 1477, 1490, 1492, 1495, 1504, 1509, 1522, 1607, 1698, 1803, 2931, 2976, 3027, 3032, 3037, 3053, 3060, 3079, 3109, 3112, 3115, 3122, 3123, 3125, 3126, 3154, 3521, 3843
Zero-point energy: 8.361 eV
Entropy at 298.15 K (vibrations below 60 cm^-1 counted as 60): 737.5 J/(mol K)
Rotational constants (GHz): 0.324, 0.147, 0.130

41
C11H18F3N5O3Si
C 0.2852 -4.2967 1.0299
N -0.1875 -3.3775 0.0042
C -1.1701 -2.4255 0.5181
Si -1.6438 -1.1920 -0.8107
C -2.9541 -0.0150 -0.2133
C -2.1608 -2.0629 -2.3779
C -0.0599 -0.2054 -1.2039
C -0.2305 0.7234 -2.3556
N -0.3169 1.9793 -2.1720
O -0.5072 2.6419 -3.3943
O 0.2671 0.5245 -0.0044
C 1.5335 0.9737 0.0576
O 2.4123 0.6735 -0.7032
C 1.6752 1.9036 1.1885
C 0.7403 2.6579 1.8592
C -0.7383 2.7186 1.7200
N 1.4016 3.4464 2.7562
N 2.6756 3.2224 2.6845
N 2.8687 2.2907 1.7330
C 4.2078 1.8501 1.4330
F 4.2540 0.5284 1.4182
F 5.0282 2.2961 2.3592
F 4.6034 2.3064 0.2590
H -0.5284 -4.8258 1.5420
H 0.9556 -5.0293 0.5851
H 0.8450 -3.7369 1.7779
H -0.6017 -3.9120 -0.7481
H -2.0583 -2.9098 0.9559
H -0.7030 -1.8614 1.3321
H -3.1038 0.7940 -0.9295
H -3.9071 -0.5281 -0.0784
H -2.6712 0.4315 0.7400
H -1.3533 -2.6735 -2.7848
H -2.4579 -1.3481 -3.1462
H -3.0148 -2.7157 -2.1901
H 0.7451 -0.9096 -1.4283
H -0.3024 0.2991 -3.3547
H -0.4958 3.5654 -3.1336
H -1.0974 3.6289 2.1928
H -1.2054 1.8652 2.2103
H -1.0293 2.7038 0.6723